## Reaction enthalpies from bond strengths, computed (isolated molecules, 298.15 K, bond dissociation enthalpies in kcal/mol, ±0.5 kcal/mol)

COC(=O)C1C=C1c1ccc(C(F)(F)F)cc1 + hydrogen sulfide, S -> COC(=O)S + FC(F)(F)c1ccc(C2=CC2)cc1; broken C-C in COC(=O)C1C=C1c1ccc(C(F)(F)F)cc1 95.0, S-H in hydrogen sulfide, S 90.9; formed C-S in COC(=O)S 79.3, C-H in FC(F)(F)c1ccc(C2=CC2)cc1 98.7; ΔH 185.9 - 178.0 = 7.9 kcal/mol

COC1=CC1CCl + hydrogen, [H][H] -> chloromethane, CCl + COC1=CC1; broken C-C in COC1=CC1CCl 86.7, H-H in hydrogen, [H][H] 104.1; formed C-H in chloromethane, CCl 99.1, C-H in COC1=CC1 96.6; ΔH 190.8 - 195.7 = -4.9 kcal/mol